Bond lengths and angles (computed, isolated molecules, atoms numbered as in the SMILES, hydrogens last):

CCC[C@@H](Br)C(C)(C)C:

bond    length (Å)
C1-C2   1.522
C2-C3   1.522
C3-C4   1.520
C4-Br5  1.977
C4-C6   1.539
C6-C7   1.528
C6-C8   1.526
C6-C9   1.535
C1-H10  1.089
C1-H11  1.090
C1-H12  1.090
C2-H13  1.093
C2-H14  1.090
C3-H15  1.093
C3-H16  1.092
C4-H17  1.091
C7-H18  1.090
C7-H19  1.091
C7-H20  1.087
C8-H21  1.089
C8-H22  1.090
C8-H23  1.090
C9-H24  1.091
C9-H25  1.088
C9-H26  1.090

angle      value (degrees)
C1-C2-C3   111.6
C2-C3-C4   114.2
C3-C4-Br5  107.6
C3-C4-C6   116.1
Br5-C4-C6  111.1
C4-C6-C7   110.4
C4-C6-C8   112.0
C4-C6-C9   107.7
C7-C6-C8   109.7
C7-C6-C9   107.6
C8-C6-C9   109.3

CCC[C@@H](Br)CCO:

bond    length (Å)
C1-C2   1.522
C2-C3   1.522
C3-C4   1.519
C4-Br5  1.972
C4-C6   1.517
C6-C7   1.512
C7-O8   1.423
C1-H9   1.090
C1-H10  1.089
C1-H11  1.090
C2-H12  1.092
C2-H13  1.091
C3-H14  1.091
C3-H15  1.096
C4-H16  1.086
C6-H17  1.090
C6-H18  1.095
C7-H19  1.092
C7-H20  1.093
O8-H21  0.958

angle      value (degrees)
C1-C2-C3   111.5
C2-C3-C4   115.8
C3-C4-Br5  109.6
C3-C4-C6   114.2
Br5-C4-C6  109.5
C4-C6-C7   113.7
C6-C7-O8   107.6

CCC[C@@H](Br)CCl:

bond    length (Å)
C1-C2   1.522
C2-C3   1.521
C3-C4   1.514
C4-Br5  1.963
C4-C6   1.513
C6-Cl7  1.790
C1-H8   1.090
C1-H9   1.089
C1-H10  1.090
C2-H11  1.091
C2-H12  1.093
C3-H13  1.093
C3-H14  1.093
C4-H15  1.088
C6-H16  1.086
C6-H17  1.084

angle      value (degrees)
C1-C2-C3   111.7
C2-C3-C4   114.2
C3-C4-Br5  110.2
C3-C4-C6   114.3
Br5-C4-C6  105.5
C4-C6-Cl7  110.1

CCC[C@@H](Br)Oc1ccccc1:

bond     length (Å)
C1-C2    1.522
C2-C3    1.525
C3-C4    1.508
C4-Br5   1.986
C4-O6    1.379
O6-C7    1.375
C7:C8    1.392
C8:C9    1.385
C9:C10   1.393
C10:C11  1.387
C11:C12  1.394
C12:C7   1.389
C1-H13   1.090
C1-H14   1.089
C1-H15   1.090
C2-H16   1.093
C2-H17   1.090
C3-H18   1.091
C3-H19   1.090
C4-H20   1.089
C8-H21   1.080
C9-H22   1.081
C10-H23  1.080
C11-H24  1.081
C12-H25  1.078

angle        value (degrees)
C1-C2-C3     111.5
C2-C3-C4     111.8
C3-C4-Br5    108.9
C3-C4-O6     108.9
Br5-C4-O6    110.9
C4-O6-C7     119.4
O6-C7-C8     114.8
O6-C7-C12    124.5
C8-C7-C12    120.7
C7-C8-C9     119.7
C8-C9-C10    120.4
C9-C10-C11   119.4
C10-C11-C12  121.0
C11-C12-C7   118.9

CCC[C@@H](Br)c1ccc(Cl)cc1:

bond     length (Å)
C1-C2    1.522
C2-C3    1.525
C3-C4    1.520
C4-Br5   1.971
C4-C6    1.498
C6:C7    1.391
C7:C8    1.392
C8:C9    1.386
C9-Cl10  1.731
C9:C11   1.391
C11:C12  1.386
C12:C6   1.396
C1-H13   1.090
C1-H14   1.089
C1-H15   1.090
C2-H16   1.093
C2-H17   1.091
C3-H18   1.091
C3-H19   1.092
C4-H20   1.087
C7-H21   1.082
C8-H22   1.080
C11-H23  1.080
C12-H24  1.082

angle        value (degrees)
C1-C2-C3     111.5
C2-C3-C4     112.2
C3-C4-Br5    108.6
C3-C4-C6     114.6
Br5-C4-C6    109.5
C4-C6-C7     119.9
C4-C6-C12    121.2
C7-C6-C12    118.9
C6-C7-C8     121.0
C7-C8-C9     119.0
C8-C9-Cl10   119.6
C8-C9-C11    121.1
Cl10-C9-C11  119.4
C9-C11-C12   119.2